**Deprotonation enthalpies, calculated (gas phase, 298.15 K, ±0.5 kcal/mol)**

**C=CN1CCC(CO)CC1**

ion formed,atom,deprotonation enthalpy (kcal/mol)
C=CN1CCC(C[O-])CC1,O,371.0

**CC(=O)OCNc1cccc(C=O)c1**

ion formed,atom,deprotonation enthalpy (kcal/mol)
CC(=O)OC[N-]c1cccc(C=O)c1,N,350.2
[CH2-]C(=O)OCNc1cccc(C=O)c1,C,360.5